**Calculated bonds broken and formed (gas phase, 298.15 K, bond dissociation enthalpies in kJ/mol, ±2 kJ/mol)**

C#CCN=CCCC + Cl -> CCCl + C#CCN=CC; broken C-C in C#CCN=CCCC 327.7, Cl-H in Cl 431.1; formed C-Cl in CCCl 354.2, C-H in C#CCN=CC 382.8; ΔH 758.8 - 737.0 = 21.8 kJ/mol

CC(C)(C)CCON=O + BrBr -> O=NOCCBr + CC(C)(C)Br; broken C-C in CC(C)(C)CCON=O 362.6, Br-Br in BrBr 192.5; formed C-Br in O=NOCCBr 296.3, C-Br in CC(C)(C)Br 297.3; ΔH 555.1 - 593.6 = -38.5 kJ/mol